**Calculated tautomers (isolated molecules, 298.15 K, from a machine-learned potential, ±0.3 kcal/mol)**

tautomer A	tautomer B	ΔH (A to B) (kcal/mol)	ΔG (A to B) (kcal/mol)
N=C(O)CNCCl	NC(=O)CNCCl	-11.5	-11.9
NC(O)=CNCCl	NC(=O)CNCCl	-21.9	-22.0
NC(O)=CNCO	NC(=O)CNCO	-23.0	-23.2
N=C(O)CNCO	NC(=O)CNCO	-13.1	-12.9
NCNC=C(N)O	NCNCC(N)=O	-20.6	-20.9
N=C(O)CNCN	NCNCC(N)=O	-12.3	-12.9
NCNC=CO	NCNCC=O	-4.2	-4.3
OC(O)=CNCBr	O=C(O)CNCBr	-26.9	-26.5
OC(O)=CNCS	O=C(O)CNCS	-22.4	-21.9